Computed effects of one substituent (gas phase, 298.15 K, machine-learned potential, ±0.6 kcal/mol):

**Deprotonation enthalpy**

substituent	molecule	product	deprotonation enthalpy (kcal/mol)
hydroxy	O=C(O)N(O)B(O)O	O=C([O-])N(O)B(O)O	319.4
propynyl	CC#CN(B(O)O)C(=O)O	CC#CN(B(O)O)C(=O)[O-]	323.5
2-oxopropyl	CC(=O)CN(B(O)O)C(=O)O	CC(=O)CN(B(O)O)C(=O)[O-]	324.9
fluoromethyl	O=C(O)N(CF)B(O)O	O=C([O-])N(CF)B(O)O	325.7
vinyl	C=CN(B(O)O)C(=O)O	C=CN(B(O)O)C(=O)[O-]	325.8
aminomethyl	NCN(B(O)O)C(=O)O	NCN(B(O)O)C(=O)[O-]	327.3
H	O=C(O)NB(O)O	O=C([O-])NB(O)O	333.5

**Hydrolysis of the C(=O)-O bond with O**

substituent	molecule	product	reaction enthalpy (kcal/mol)
nitro	COC(O)C(=O)OC[N+](=O)[O-]	COC(O)C(=O)O + O=[N+]([O-])CO	-0.7
bromo	COC(O)C(=O)OCBr	COC(O)C(=O)O + OCBr	-0.4
fluoro	COC(O)C(=O)OCF	COC(O)C(=O)O + OCF	-0.4
methylsulfonyl	COC(O)C(=O)OCS(C)(=O)=O	COC(O)C(=O)O + CS(=O)(=O)CO	-0.1
chloro	COC(O)C(=O)OCCl	COC(O)C(=O)O + OCCl	0.5
acetyl	COC(O)C(=O)OCC(C)=O	CC(=O)CO + COC(O)C(=O)O	1.2
trifluoromethyl	COC(O)C(=O)OCC(F)(F)F	COC(O)C(=O)O + OCC(F)(F)F	1.5
cyano	COC(O)C(=O)OCC#N	COC(O)C(=O)O + N#CCO	1.9
methylthio	COC(O)C(=O)OCSC	COC(O)C(=O)O + CSCO	2.1
acetamido	COC(O)C(=O)OCNC(C)=O	CC(=O)NCO + COC(O)C(=O)O	2.9
ethynyl	C#CCOC(=O)C(O)OC	C#CCO + COC(O)C(=O)O	3.3
hydroxy	COC(O)C(=O)OCO	COC(O)C(=O)O + OCO	3.6
hydroxymethyl	COC(O)C(=O)OCCO	COC(O)C(=O)O + OCCO	4.4
vinyl	C=CCOC(=O)C(O)OC	C=CCO + COC(O)C(=O)O	4.4
amino	COC(O)C(=O)OCN	COC(O)C(=O)O + NCO	4.8
cyclopropyl	COC(O)C(=O)OCC1CC1	COC(O)C(=O)O + OCC1CC1	4.9
benzyl	COC(O)C(=O)OCCc1ccccc1	COC(O)C(=O)O + OCCc1ccccc1	4.9
dimethylamino	COC(O)C(=O)OCN(C)C	CN(C)CO + COC(O)C(=O)O	5.2
methyl	CCOC(=O)C(O)OC	CCO + COC(O)C(=O)O	5.5
ethyl	CCCOC(=O)C(O)OC	CCCO + COC(O)C(=O)O	5.8